Computed positions (Å) and forces (eV/Å, ±0.009), distorted molecules. Atoms in the order of the SMILES, hydrogens last

CC(C)CC(=O)C[C@@H](O)C(F)(F)F

Energy above the relaxed shape: 1.62 eV

C1: at (-2.35, -2.05, -1.14); force (-0.64, -2.88, 0.31)
C2: at (-0.97, -1.83, -0.62); force (1.43, 1.54, 2.66)
C3: at (-0.53, -2.84, 0.55); force (-0.88, -0.15, -2.96)
C4: at (-0.89, -0.37, 0.01); force (-0.29, -1.56, -2.47)
C5: at (0.47, 0.08, 0.30); force (3.49, 0.26, -0.58)
O6: at (1.51, -0.51, -0.11); force (-2.35, 1.17, 0.88)
C7: at (0.58, 1.38, 1.11); force (3.28, -2.43, 1.86)
C8: at (1.78, 2.36, 0.72); force (-2.90, -5.62, -5.03)
O9: at (2.96, 1.66, 0.62); force (1.05, 1.15, 0.62)
C10: at (1.36, 2.97, -0.68); force (2.22, 3.70, 5.02)
F11: at (0.21, 3.68, -0.50); force (0.54, -0.50, -0.70)
F12: at (1.26, 2.12, -1.58); force (-0.59, -2.03, -2.91)
F13: at (2.36, 3.90, -0.99); force (-1.41, -0.96, -0.28)
H14: at (-2.44, -3.12, -1.56); force (0.09, 1.67, 0.50)
H15: at (-2.57, -1.35, -1.92); force (-0.40, 0.45, -0.41)
H16: at (-3.08, -2.00, -0.30); force (0.19, 0.22, -0.57)
H17: at (-0.25, -1.80, -1.42); force (0.37, -0.44, -0.37)
H18: at (0.47, -2.64, 0.95); force (-0.43, -0.17, -0.26)
H19: at (-0.61, -3.85, 0.03); force (0.49, 0.75, 0.99)
H20: at (-1.31, -2.78, 1.28); force (-0.11, -0.09, 0.61)
H21: at (-1.43, -0.38, 0.93); force (-0.98, 0.39, 0.82)
H22: at (-1.31, 0.36, -0.74); force (0.08, -0.41, 0.97)
H23: at (0.77, 0.97, 2.21); force (-0.19, 0.91, -2.08)
H24: at (-0.33, 1.84, 1.16); force (-2.25, 1.42, -0.04)
H25: at (1.75, 3.05, 1.41); force (0.64, 4.16, 3.63)
H26: at (2.81, 0.80, 0.24); force (-0.46, -0.57, -0.21)

C#CC[C@@H]1CC[C@H]1OC

Energy above the relaxed shape: 0.44 eV

C1: at (2.09, 1.05, 2.44); force (-5.01, -0.44, -1.17)
C2: at (0.88, 0.95, 2.16); force (3.24, 0.49, 0.77)
C3: at (-0.55, 0.89, 1.83); force (-0.56, 0.55, -0.68)
C4: at (-0.87, -0.12, 0.70); force (2.52, 0.59, 0.69)
C5: at (-0.31, -1.56, 0.80); force (0.40, 0.23, 0.95)
C6: at (-0.10, -1.54, -0.70); force (0.34, 0.66, -1.21)
C7: at (-0.08, 0.04, -0.63); force (-0.23, -1.68, 1.12)
O8: at (-0.76, 0.76, -1.57); force (-0.54, 0.22, -0.94)
C9: at (-0.07, 0.76, -2.79); force (0.32, 3.85, -0.28)
H10: at (3.08, 1.12, 2.69); force (1.44, 0.09, 0.34)
H11: at (-1.11, 0.65, 2.74); force (0.03, -0.03, -0.03)
H12: at (-0.92, 1.91, 1.50); force (0.52, -1.00, 0.38)
H13: at (-1.90, -0.14, 0.49); force (-1.42, 0.07, -0.31)
H14: at (-0.97, -2.31, 1.21); force (-0.25, -0.26, 0.04)
H15: at (0.62, -1.59, 1.41); force (-0.45, 0.10, -0.63)
H16: at (0.78, -2.01, -1.17); force (-0.37, -0.04, 0.35)
H17: at (-1.02, -1.83, -1.23); force (0.37, -0.02, 0.17)
H18: at (0.95, 0.40, -0.50); force (-0.16, 0.03, 0.21)
H19: at (0.11, -0.17, -3.22); force (-0.06, -1.91, -0.58)
H20: at (0.95, 1.24, -2.64); force (-0.82, -0.40, -0.19)
H21: at (-0.63, 1.44, -3.52); force (0.70, -1.10, 1.00)

C=CNC(=O)NCOC

Energy above the relaxed shape: 0.36 eV

C1: at (-3.12, -1.02, -0.66); force (-0.01, 0.03, 0.01)
C2: at (-2.44, 0.12, -0.60); force (-0.03, 0.02, -0.02)
N3: at (-1.06, 0.19, -0.43); force (0.04, 0.00, 0.01)
C4: at (-0.42, 1.39, -0.26); force (-0.02, 0.05, 0.02)
O5: at (-0.98, 2.46, -0.23); force (0.01, -0.03, -0.01)
N6: at (0.95, 1.27, -0.11); force (-0.15, -0.03, -0.01)
C7: at (1.70, 0.14, -0.57); force (-5.71, -1.47, -0.04)
O8: at (1.52, -1.01, 0.22); force (-0.12, -0.17, 0.07)
C9: at (2.04, -0.87, 1.53); force (0.02, 0.00, -0.01)
H10: at (-2.64, -1.99, -0.57); force (0.01, -0.03, 0.00)
H11: at (-4.19, -1.00, -0.80); force (0.00, 0.00, 0.00)
H12: at (-2.90, 1.09, -0.69); force (0.00, -0.01, 0.01)
H13: at (-0.54, -0.66, -0.24); force (0.00, 0.00, 0.00)
H14: at (1.41, 2.16, -0.03); force (0.01, 0.02, 0.00)
H15: at (2.63, 0.39, -0.58); force (6.02, 1.63, -0.04)
H16: at (1.40, -0.17, -1.57); force (-0.10, -0.02, -0.01)
H17: at (1.85, -1.80, 2.05); force (0.00, 0.01, -0.01)
H18: at (1.55, -0.05, 2.06); force (-0.01, 0.01, 0.00)
H19: at (3.11, -0.68, 1.49); force (0.01, 0.00, 0.02)

C=CC[C@@H]1CC[C@@H](F)C1=O

Energy above the relaxed shape: 1.05 eV

C1: at (-1.78, -2.41, -0.21); force (-0.17, -3.21, 2.62)
C2: at (-1.66, -1.17, 0.26); force (0.00, -0.26, 0.37)
C3: at (-1.60, 0.06, -0.60); force (-0.02, 0.01, -0.10)
C4: at (-0.26, 0.79, -0.48); force (0.02, 0.00, 0.00)
C5: at (1.00, 0.03, -0.90); force (0.00, -0.02, 0.00)
C6: at (2.13, 0.70, -0.12); force (-0.01, 0.04, -0.02)
C7: at (1.51, 0.90, 1.25); force (0.01, -0.01, 0.04)
F8: at (2.11, 1.87, 2.01); force (-0.01, -0.01, -0.02)
C9: at (0.05, 1.24, 0.95); force (0.00, -0.01, -0.01)
O10: at (-0.71, 1.78, 1.71); force (-0.01, 0.00, 0.01)
H11: at (-1.85, -2.60, -1.27); force (-0.02, -0.28, 0.09)
H12: at (-1.85, -3.52, 0.65); force (0.21, 3.76, -2.95)
H13: at (-1.61, -1.01, 1.33); force (0.00, 0.02, -0.03)
H14: at (-1.76, -0.21, -1.64); force (0.00, 0.01, -0.01)
H15: at (-2.39, 0.75, -0.30); force (0.01, -0.04, 0.00)
H16: at (-0.32, 1.72, -1.06); force (-0.01, -0.02, 0.01)
H17: at (1.16, 0.06, -1.98); force (0.00, 0.00, 0.00)
H18: at (0.91, -1.02, -0.61); force (0.00, 0.00, 0.00)
H19: at (2.35, 1.69, -0.54); force (0.00, -0.01, 0.01)
H20: at (3.05, 0.12, -0.09); force (0.01, -0.01, 0.00)
H21: at (1.52, -0.04, 1.82); force (-0.01, 0.02, -0.01)